# Reaction enthalpies from bond strengths, computed (isolated molecules, 298.15 K, bond dissociation enthalpies in kcal/mol, ±0.6 kcal/mol)

O=CC1CCC(=O)C(CO)C1 + ClCl → Cl + O=CC1CC(Cl)C(=O)C(CO)C1: ΔH -27.8 kcal/mol
  broken: H-C in O=CC1CCC(=O)C(CO)C1 92.4, Cl-Cl in ClCl 57.8
  formed: H-Cl in Cl 103.0, C-Cl in O=CC1CC(Cl)C(=O)C(CO)C1 75.0

CC(C)COc1cccc(CO)c1 + OO → CC(C)O + OCOc1cccc(CO)c1: ΔH -55.9 kcal/mol
  broken: C-C in CC(C)COc1cccc(CO)c1 87.3, O-O in OO 50.1
  formed: C-O in CC(C)O 95.4, C-O in OCOc1cccc(CO)c1 97.9

COC(=O)c1cccc(CN)n1 + Cl → CCl + NCc1cccc(C(=O)O)n1: ΔH -5.8 kcal/mol
  broken: C-O in COC(=O)c1cccc(CN)n1 87.3, Cl-H in Cl 103.0
  formed: C-Cl in CCl 83.6, O-H in NCc1cccc(C(=O)O)n1 112.5